## Tautomeric equilibria (calculated, gas phase, 298.15 K, machine-learned potential, ±0.6 kcal/mol)

tautomer A,tautomer B,ΔH (A to B) (kcal/mol),ΔG (A to B) (kcal/mol)
N#CCC1CCC(C2CO2)C1=O,N#CCC1CCC(C2CO2)=C1O,5.7,5.6
N#CCC1CCC(C2CO2)C1=O,N#CCC1=C(O)C(C2CO2)CC1,7.5,7.4
N#Cc1ccc(C2CCCC2=O)cc1,N#Cc1ccc(C2CCC=C2O)cc1,10.6,10.4
N#Cc1ccc(C2CCCC2=O)cc1,N#Cc1ccc(C2=C(O)CCC2)cc1,6.4,6.2
NC(=O)C1CCC(C2CCC2)C1=O,NC(=O)C1=C(O)C(C2CCC2)CC1,1.4,0.8
NC(=O)C1CCC(C2CCC2)C1=O,NC(=O)C1CCC(C2CCC2)=C1O,9.1,8.9
NC(=O)C1CCC(C2CCC2)C1=O,N=C(O)C1CCC(C2CCC2)=C1O,24.0,23.7
NC(=O)C1CCC(C2CCC2)C1=O,NC(O)=C1CCC(C2CCC2)=C1O,28.9,28.1
NC(=O)C1CCCC1=O,N=C(O)C1CCC=C1O,25.2,25.6
NC(=O)C1CCCC1=O,NC(=O)C1=C(O)CCC1,1.5,0.9
NC(=O)C1CCCC1=O,N=C(O)C1CCCC1=O,13.6,14.0
NC(=O)C1CCCC1=O,NC(O)=C1CCC=C1O,30.2,29.6